# Computed heats of reaction (isolated molecules, 298.15 K, from a machine-learned potential, ±0.02 eV)

{"reaction": "C=CCOC(O)C=C + hydrogen bromide, Br ⇌ C=CC(O)OCC(C)Br", "delta_h_ev": -0.868, "delta_g_ev": -0.403}
{"reaction": "C=CCOCC=CBr + water, O ⇌ C=CCOCC(O)CBr", "delta_h_ev": -0.616, "delta_g_ev": -0.138}
{"reaction": "C=CCOCC=CC=O + hydrogen, [H][H] ⇌ C=CCOCC=CCO", "delta_h_ev": -0.577, "delta_g_ev": -0.222}
{"reaction": "C=CCOCC=CCC + hydrogen chloride, Cl ⇌ C=CCOCCC(Cl)CC", "delta_h_ev": -0.743, "delta_g_ev": -0.263}
{"reaction": "C=CCOCC=CCF + methane, C ⇌ C=CCOCC=C + CCF", "delta_h_ev": 0.147, "delta_g_ev": 0.077}
{"reaction": "C=CCOCC=CCN + chlorine, ClCl ⇌ C=CCOC(Cl)C=CCN + hydrogen chloride, Cl", "delta_h_ev": -1.499, "delta_g_ev": -1.476}
{"reaction": "C=CCOCC=CF + water, O ⇌ CC(O)COCC=CF", "delta_h_ev": -0.627, "delta_g_ev": -0.150}
{"reaction": "C=CCOCC=CO + hydrogen chloride, Cl ⇌ C=CCOCC(Cl)CO", "delta_h_ev": -0.460, "delta_g_ev": -0.010}
{"reaction": "C=CCOCC=CS + hydrogen, [H][H] ⇌ C=CCOCCCS", "delta_h_ev": -1.263, "delta_g_ev": -0.904}
{"reaction": "C#CCC(C=C)S(C)=O + hydrogen, [H][H] ⇌ C=CCC(C=C)S(C)=O", "delta_h_ev": -1.756, "delta_g_ev": -1.384}
{"reaction": "C=CC(Br)S(C)=O + hydrogen chloride, Cl ⇌ CC(Cl)C(Br)S(C)=O", "delta_h_ev": -0.708, "delta_g_ev": -0.240}
{"reaction": "C=CC(C#CC)S(C)=O + methane, C ⇌ propene, C=CC + CC#CCS(C)=O", "delta_h_ev": 0.188, "delta_g_ev": 0.091}